## Calculated geometry (isolated molecules, Å, at the energy minimum)

### C=CC(=O)C(=O)c1ccccc1, C10H8O2

Rotational constants (GHz): 2.393, 0.548, 0.464

20
C=CC(=O)C(=O)c1ccccc1
C 3.4321 2.0712 1.2834
C 2.1454 1.7672 1.4644
C 1.3222 1.3120 0.3203
O 1.7050 1.3168 -0.8315
C -0.1154 0.9007 0.6637
O -0.6640 1.5273 1.5497
C -0.7932 -0.1801 -0.0915
C -0.1135 -1.0184 -0.9777
C -0.7974 -2.0451 -1.6188
C -2.1544 -2.2331 -1.3863
C -2.8355 -1.3971 -0.5035
C -2.1572 -0.3780 0.1451
H 4.0567 2.3859 2.1057
H 3.8717 2.0059 0.2974
H 1.6676 1.8205 2.4310
H 0.9359 -0.8655 -1.1735
H -0.2701 -2.6932 -2.3039
H -2.6828 -3.0296 -1.8911
H -3.8906 -1.5446 -0.3230
H -2.6628 0.2771 0.8399

### O=C(O)C[C@H]1COC(=O)[C@H]1c1ccco1, C10H10O5

Rotational constants (GHz): 0.791, 0.487, 0.353

25
O=C(O)C[C@H]1COC(=O)[C@H]1c1ccco1
O 0.0732 -2.3999 -2.5695
C -0.1469 -2.4373 -1.3863
O -0.3452 -3.5885 -0.7183
C -0.2272 -1.2476 -0.4713
C -0.0759 0.0627 -1.2281
C -1.2934 0.3625 -2.0975
O -2.2455 0.9875 -1.2149
C -1.6136 1.5295 -0.1491
O -2.1954 2.1060 0.7211
C -0.1184 1.2765 -0.2875
C 0.5923 1.1339 1.0049
C 0.2215 1.1532 2.3082
C 1.4143 0.9026 3.0643
C 2.4108 0.7521 2.1619
O 1.9316 0.8889 0.8937
H -0.2635 -4.2997 -1.3662
H 0.5544 -1.3588 0.2821
H -1.1753 -1.2928 0.0697
H 0.8328 0.0386 -1.8240
H -1.0538 1.0597 -2.9001
H -1.7629 -0.5209 -2.5166
H 0.2830 2.1402 -0.8301
H -0.7706 1.3446 2.6739
H 1.5102 0.8486 4.1337
H 3.4637 0.5585 2.2457

### C#CC[C@H]1C=CCC[C@@H]1c1cccs1, C13H14S

Rotational constants (GHz): 0.937, 0.480, 0.382

28
C#CC[C@H]1C=CCC[C@@H]1c1cccs1
C -3.4864 -0.1990 0.3109
C -2.5514 0.5479 0.4587
C -1.3958 1.4247 0.6415
C -0.1257 0.6607 1.0493
C -0.3042 -0.0147 2.3811
C 0.1535 -1.2349 2.6643
C 0.9355 -2.0647 1.6897
C 1.4271 -1.2316 0.5131
C 0.3022 -0.3464 -0.0272
C 0.6640 0.3277 -1.3138
C 0.0257 0.2342 -2.5194
C 0.6309 1.0216 -3.5396
C 1.7213 1.7055 -3.0885
S 2.0160 1.3937 -1.4288
H -4.3186 -0.8463 0.1866
H -1.6293 2.1671 1.4065
H -1.2071 1.9655 -0.2874
H 0.6645 1.4156 1.1411
H -0.8538 0.5357 3.1368
H -0.0447 -1.6600 3.6407
H 0.3083 -2.8860 1.3293
H 1.7803 -2.5316 2.1995
H 2.2566 -0.5945 0.8338
H 1.8054 -1.8743 -0.2823
H -0.5614 -0.9848 -0.2407
H -0.8537 -0.3769 -2.6618
H 0.2738 1.0763 -4.5563
H 2.3669 2.3696 -3.6371

### O=C(Cn1ccc(Cl)c1)[C@]12CCC[C@H]1SCC2, C13H16ClNOS

Rotational constants (GHz): 0.758, 0.220, 0.189

33
O=C(Cn1ccc(Cl)c1)[C@]12CCC[C@H]1SCC2
O -1.2680 -0.5479 1.8958
C -0.6643 0.0154 1.0106
C -1.3185 1.2110 0.3098
N -2.2382 0.7557 -0.7140
C -3.2602 -0.1375 -0.5353
C -3.9080 -0.3018 -1.7372
C -3.2423 0.5318 -2.6666
Cl -3.6420 0.7169 -4.3255
C -2.2178 1.1762 -2.0196
C 0.7326 -0.3830 0.5688
C 1.2944 -1.5146 1.4404
C 2.0551 -0.8082 2.5576
C 2.7618 0.3133 1.8034
C 1.6860 0.8426 0.8453
S 2.2893 1.4450 -0.7522
C 2.1086 -0.2046 -1.4705
C 0.7719 -0.7047 -0.9377
H -1.8516 1.7861 1.0669
H -0.5766 1.8425 -0.1755
H -3.4353 -0.5817 0.4285
H -4.7544 -0.9354 -1.9325
H -1.4935 1.8873 -2.3752
H 1.9935 -2.1055 0.8436
H 0.5023 -2.1699 1.7941
H 1.3508 -0.3969 3.2834
H 2.7420 -1.4640 3.0892
H 3.1608 1.1023 2.4384
H 3.5902 -0.0980 1.2230
H 1.1483 1.6669 1.3182
H 2.9353 -0.8400 -1.1509
H 2.1290 -0.1232 -2.5547
H 0.6463 -1.7773 -1.0932
H -0.0276 -0.1987 -1.4765

### O=C(Cn1ccc(Cl)c1)[C@]12CCC[C@@H]1SCC2, C13H16ClNOS

Rotational constants (GHz): 0.741, 0.241, 0.212

33
O=C(Cn1ccc(Cl)c1)[C@]12CCC[C@@H]1SCC2
O 1.6329 -1.3888 0.8641
C 0.5865 -0.9136 0.4754
C -0.3385 -1.8300 -0.3293
N -0.3566 -1.4464 -1.7257
C -1.4736 -1.2860 -2.4971
C -1.0890 -0.8531 -3.7447
C 0.3214 -0.7512 -3.7081
Cl 1.3298 -0.2581 -5.0051
C 0.7559 -1.1212 -2.4589
C 0.2563 0.5571 0.7572
C 1.5776 1.3283 0.9046
C 2.0465 1.0554 2.3656
C 0.8643 0.3656 3.1005
C -0.2871 0.7236 2.1869
S -1.9068 -0.0670 2.1866
C -2.2275 0.6419 0.5164
C -0.8813 1.1253 -0.0897
H -1.3536 -1.7950 0.0554
H 0.0555 -2.8386 -0.2139
H -2.4506 -1.4975 -2.1000
H -1.7289 -0.6431 -4.5825
H 1.7475 -1.1874 -2.0480
H 2.3230 1.0230 0.1740
H 1.3760 2.3896 0.7574
H 2.9257 0.4183 2.3782
H 2.3055 1.9924 2.8565
H 0.7235 0.7423 4.1111
H 1.0125 -0.7111 3.1510
H -0.4663 1.7986 2.2984
H -2.7022 -0.1270 -0.0895
H -2.9290 1.4671 0.6087
H -0.8180 0.8753 -1.1466
H -0.8312 2.2111 -0.0089

### Fc1ccc(/C=C/OCC(F)F)cc1, C10H9F3O

Rotational constants (GHz): 2.825, 0.193, 0.184

23
Fc1ccc(/C=C/OCC(F)F)cc1
F 0.5210 4.0024 -3.5792
C 0.3635 3.0140 -2.6830
C -0.6909 3.0787 -1.7924
C -0.8460 2.0480 -0.8742
C 0.0369 0.9650 -0.8377
C -0.1627 -0.0908 0.1636
C 0.8337 -0.8522 0.6307
O 0.7410 -1.8525 1.5416
C -0.5545 -2.1467 2.0069
C -0.4247 -3.3090 2.9545
F -1.6355 -3.5241 3.5296
F -0.0892 -4.4318 2.2794
C 1.0787 0.9305 -1.7705
C 1.2535 1.9551 -2.6909
H -1.3688 3.9183 -1.8221
H -1.6632 2.0891 -0.1665
H -1.1684 -0.2108 0.5424
H 1.8593 -0.7259 0.3161
H -0.9820 -1.2974 2.5451
H -1.2170 -2.4281 1.1849
H 0.3143 -3.1473 3.7369
H 1.7490 0.0829 -1.7980
H 2.0520 1.9325 -3.4173